Bond lengths and angles (calculated, isolated molecules, atoms numbered as in the SMILES, hydrogens last):

COc1nc2nnc(C=O)c(N(C(C)=O)C(C)(C)C)c2o1:

bond: length (Å)
C1-O2: 1.442
O2-C3: 1.301
C3:N4: 1.291
N4:C5: 1.390
C5:N6: 1.320
N6:N7: 1.332
N7:C8: 1.340
C8-C9: 1.491
C9=O10: 1.208
C8:C11: 1.418
C11-N12: 1.409
N12-C13: 1.381
C13-C14: 1.510
C13=O15: 1.215
N12-C16: 1.504
C16-C17: 1.528
C16-C18: 1.526
C16-C19: 1.526
C11:C20: 1.367
C20:O21: 1.362
O21:C3: 1.366
C20:C5: 1.400

angle: value (degrees)
C1-O2-C3: 114.3
O2-C3-N4: 129.2
O2-C3-O21: 113.1
N4-C3-O21: 117.7
C3-N4-C5: 102.7
N4-C5-N6: 126.8
N4-C5-C20: 109.0
N6-C5-C20: 124.2
C5-N6-N7: 115.5
N6-N7-C8: 122.3
N7-C8-C9: 110.9
N7-C8-C11: 125.0
C9-C8-C11: 124.1
C8-C9-O10: 125.2

COc1nc2scnc2c2c1C[C@@](S)(OC)C2:

bond: length (Å)
C1-O2: 1.427
O2-C3: 1.344
C3:N4: 1.319
N4:C5: 1.339
C5:S6: 1.733
S6:C7: 1.737
C7:N8: 1.295
N8:C9: 1.380
C9:C10: 1.399
C10:C11: 1.375
C11-C12: 1.499
C12-C13: 1.551
C13-S14: 1.839
C13-O15: 1.399
O15-C16: 1.417
C13-C17: 1.540
C11:C3: 1.408
C9:C5: 1.399
C17-C10: 1.495

angle: value (degrees)
C1-O2-C3: 116.1
O2-C3-N4: 119.9
O2-C3-C11: 116.5
N4-C3-C11: 123.6
C3-N4-C5: 115.5
N4-C5-S6: 124.5
N4-C5-C9: 126.5
S6-C5-C9: 109.0
C5-S6-C7: 88.5
S6-C7-N8: 117.2
C7-N8-C9: 109.3
N8-C9-C10: 127.8
N8-C9-C5: 116.0
C10-C9-C5: 116.3

COc1nc[nH]c1[C@@](C)(NC(=O)N[C@@H]1CCCO1)c1ccnnc1:

bond: length (Å)
C1-O2: 1.425
O2-C3: 1.350
C3:N4: 1.361
N4:C5: 1.321
C5:N6: 1.343
N6:C7: 1.383
C7-C8: 1.501
C8-C9: 1.532
C8-N10: 1.472
N10-C11: 1.371
C11=O12: 1.227
C11-N13: 1.369
N13-C14: 1.465
C14-C15: 1.536
C15-C16: 1.533
C16-C17: 1.517
C17-O18: 1.430
C8-C19: 1.525
C19:C20: 1.379
C20:C21: 1.391
C21:N22: 1.330
N22:N23: 1.332
N23:C24: 1.331
C7:C3: 1.380
O18-C14: 1.408
C24:C19: 1.397

angle: value (degrees)
C1-O2-C3: 114.6
O2-C3-N4: 122.3
O2-C3-C7: 126.1
N4-C3-C7: 111.6
C3-N4-C5: 104.8
N4-C5-N6: 112.0
C5-N6-C7: 108.0
N6-C7-C8: 122.0
N6-C7-C3: 103.6
C8-C7-C3: 134.3
C7-C8-C9: 110.0
C7-C8-N10: 112.7
C7-C8-C19: 111.5
C9-C8-N10: 105.5

COc1nc[nH]c1[C@@](C)(NC(=O)N[C@H]1CCCO1)c1ccnnc1:

bond: length (Å)
C1-O2: 1.424
O2-C3: 1.351
C3:N4: 1.361
N4:C5: 1.321
C5:N6: 1.343
N6:C7: 1.382
C7-C8: 1.500
C8-C9: 1.532
C8-N10: 1.469
N10-C11: 1.356
C11=O12: 1.227
C11-N13: 1.382
N13-C14: 1.450
C14-C15: 1.518
C15-C16: 1.537
C16-C17: 1.538
C17-O18: 1.435
C8-C19: 1.528
C19:C20: 1.378
C20:C21: 1.392
C21:N22: 1.330
N22:N23: 1.332
N23:C24: 1.330
C7:C3: 1.379
O18-C14: 1.414
C24:C19: 1.398

angle: value (degrees)
C1-O2-C3: 114.6
O2-C3-N4: 122.3
O2-C3-C7: 126.1
N4-C3-C7: 111.6
C3-N4-C5: 104.7
N4-C5-N6: 112.0
C5-N6-C7: 108.0
N6-C7-C8: 122.0
N6-C7-C3: 103.7
C8-C7-C3: 134.1
C7-C8-C9: 110.1
C7-C8-N10: 111.9
C7-C8-C19: 111.1
C9-C8-N10: 105.5